Enthalpies of isomers of C16H18N4OS (computed, isolated molecules, 298.15 K, ±1.3 kJ/mol):

isomer: relative enthalpy (kJ/mol)
- O=Cc1ccc2[nH]cnc2c1/N=N/[C@H]1CS[C@@H]2CCCC[C@H]21: 0.0
- O=Cc1ccc2[nH]cnc2c1/N=N/[C@H]1CS[C@H]2CCCC[C@H]12: 0.1
- O=Cc1ccc2[nH]cnc2c1/N=N/[C@H]1CS[C@H]2CCCC[C@@H]12: 4.7